Calculated reaction energies (isolated molecules, 298.15 K, ±0.6 kcal/mol)

reaction	ΔH (kcal/mol)
NC(=O)C1CNC1=O + C -> CC1CNC1=O + NC=O	9.9
NC(=O)C1CNC1=O + ClCl -> NC(=O)C1C(=O)NC1Cl + Cl	-30.1
NC(=O)C1CNC1=O + O -> N + O=C(O)C1CNC1=O	4.5
NC(=O)C1CNC1=O + ClCl -> NC(=O)C1(Cl)CNC1=O + Cl	-25.1